Calculated conformers (gas phase, atoms numbered as in the SMILES, hydrogens last, machine-learned potential, ±0.004 eV):

**C/C(=C/C(C)(C)C)OC(F)(F)F**

conformer: shape | energy above the lowest (eV)
1: C2-C3-C4-C5 59°; C1-C2-O8-C9 50°; C2-O8-C9-F10 -77° | 0.000
2: C2-C3-C4-C5 6°; C1-C2-O8-C9 63°; C2-O8-C9-F10 -77° | 0.031
3: C2-C3-C4-C5 108°; C1-C2-O8-C9 80°; C2-O8-C9-F10 -69° | 0.038

**C/C(=C/C(C)(C)C)c1ccc(C)cc1**

1: C2-C3-C4-C5 92°; C1-C2-C8-C9 102° | 0.000
2: C2-C3-C4-C5 150°; C1-C2-C8-C9 77° | 0.000
3: C2-C3-C4-C5 -140°; C1-C2-C8-C9 97° | 0.003